One bond to hydrogen stretched or pressed, computed positions (Å) and forces (eV/Å, ±0.009). Atoms in the order of the SMILES, hydrogens last

molecule,bond,relaxed length (Å),length (Å),"force on H, away from its neighbour (eV/Å)",energy above the relaxed shape (eV)
CC(=O)N[SiH2]Cc1ccc(F)cc1,C9–H23,1.07,0.94,6.78,0.39
CC(C)CCCCC=[N+]=[N-],C5–H21,1.09,1.42,-4.28,0.96

## CC(=O)N[SiH2]Cc1ccc(F)cc1

atom x y z Fx Fy Fz
C1 -1.16 -2.94 0.86 -0.03 0.03 0.02
C2 -1.32 -1.96 -0.26 0.00 0.00 -0.02
O3 -0.90 -2.17 -1.39 0.00 0.00 0.01
N4 -1.92 -0.77 0.03 0.00 -0.01 0.02
Si5 -1.99 0.47 -1.20 -0.01 0.00 -0.02
C6 -0.28 0.94 -1.80 0.00 -0.02 -0.02
C7 0.69 1.06 -0.66 -0.02 0.05 0.00
C8 0.78 2.24 0.09 0.06 -0.14 -0.01
C9 1.63 2.34 1.18 -0.46 -5.53 -3.51
C10 2.40 1.24 1.52 -0.05 -0.07 -0.11
F11 3.24 1.32 2.57 0.00 0.02 0.01
C12 2.35 0.06 0.80 0.03 -0.05 0.02
C13 1.49 -0.02 -0.29 0.01 0.01 0.02
H14 -0.29 -2.65 1.46 0.00 0.00 0.00
H15 -0.98 -3.93 0.45 0.01 -0.03 -0.01
H16 -2.03 -2.96 1.51 0.01 0.00 -0.01
H17 -2.22 -0.62 0.98 0.00 0.00 0.00
H18 -2.85 0.06 -2.32 0.01 0.00 0.01
H19 -2.61 1.62 -0.49 0.00 0.00 0.00
H20 -0.36 1.89 -2.34 0.00 0.00 0.00
H21 0.05 0.18 -2.51 -0.01 0.01 0.00
H22 0.17 3.09 -0.18 -0.01 0.02 0.00
H23 1.70 3.13 1.69 0.46 5.71 3.62
H24 2.98 -0.77 1.09 -0.01 0.01 -0.01
H25 1.43 -0.94 -0.86 0.00 -0.01 -0.01

## CC(C)CCCCC=[N+]=[N-]

atom x y z Fx Fy Fz
C1 1.11 -2.82 0.20 -0.02 -0.02 -0.02
C2 1.24 -1.36 0.60 0.01 -0.01 0.02
C3 0.68 -1.15 2.00 -0.02 0.01 -0.02
C4 0.54 -0.47 -0.43 0.42 0.08 0.02
C5 0.70 1.02 -0.18 3.22 0.63 0.27
C6 0.14 1.89 -1.30 0.37 0.10 -0.02
C7 -1.37 1.73 -1.52 -0.05 -0.07 0.06
C8 -2.20 2.04 -0.31 -0.02 -0.03 0.04
N9 -2.63 1.08 0.45 0.00 0.00 -0.01
N10 -3.00 0.21 1.08 0.01 0.02 -0.01
H11 0.06 -3.12 0.18 0.00 -0.01 0.00
H12 1.52 -3.00 -0.80 0.00 0.00 0.00
H13 1.63 -3.47 0.90 -0.01 0.01 0.00
H14 2.30 -1.09 0.61 -0.03 0.02 -0.02
H15 1.14 -1.84 2.71 0.01 -0.01 0.01
H16 0.85 -0.14 2.36 0.01 0.01 -0.01
H17 -0.40 -1.33 2.01 0.00 -0.01 0.00
H18 -0.52 -0.74 -0.44 -0.03 0.09 0.03
H19 0.93 -0.71 -1.42 -0.01 0.01 0.01
H20 0.21 1.30 0.76 0.31 0.07 0.05
H21 2.08 1.32 -0.02 -4.17 -0.88 -0.44
H22 0.65 1.66 -2.24 -0.01 0.00 0.03
H23 0.34 2.94 -1.08 -0.01 -0.03 0.00
H24 -1.59 0.71 -1.84 -0.01 0.00 -0.01
H25 -1.69 2.38 -2.34 0.04 0.00 0.01
H26 -2.38 3.04 0.06 0.00 0.01 0.00